Effects of one substituent (computed, isolated molecules, 298.15 K, machine-learned potential, ±0.5 kcal/mol)

Bond dissociation enthalpy

substituent: molecule | product | bond dissociation enthalpy (kcal/mol)
cyclopropyl: NC(c1ccccc1)C1CC1 | N[CH]C1CC1 + [c]1ccccc1 | 95.5
nitro: NC(c1ccccc1)[N+](=O)[O-] | N[CH][N+](=O)[O-] + [c]1ccccc1 | 87.2
fluoromethyl: NC(CF)c1ccccc1 | N[CH]CF + [c]1ccccc1 | 95.2
mercapto: NC(S)c1ccccc1 | N[CH]S + [c]1ccccc1 | 92.4
carboxy: NC(C(=O)O)c1ccccc1 | N[CH]C(=O)O + [c]1ccccc1 | 81.6

Condensation of the acid with methylamine with CN

substituent: molecule | product | reaction enthalpy (kcal/mol)
H: O=C(O)CNCl | CNC(=O)CNCl + O | -8.1
4-aminophenyl: Nc1ccc(C(NCl)C(=O)O)cc1 | CNC(=O)C(NCl)c1ccc(N)cc1 + O | -9.5
cyanomethyl: N#CCC(NCl)C(=O)O | CNC(=O)C(CC#N)NCl + O | -12.0
benzyl: O=C(O)C(Cc1ccccc1)NCl | CNC(=O)C(Cc1ccccc1)NCl + O | -8.5
acetoxy: CC(=O)OC(NCl)C(=O)O | CNC(=O)C(NCl)OC(C)=O + O | -11.9

Exchange of chlorine for hydroxyl with O

H: CS(=O)(=O)CCCCl | CS(=O)(=O)CCCO + Cl | 4.2
4-fluorophenyl: CS(=O)(=O)CCC(Cl)c1ccc(F)cc1 | CS(=O)(=O)CCC(O)c1ccc(F)cc1 + Cl | 3.2
fluoromethyl: CS(=O)(=O)CCC(Cl)CF | CS(=O)(=O)CCC(O)CF + Cl | 2.6
methoxy: COC(Cl)CCS(C)(=O)=O | COC(O)CCS(C)(=O)=O + Cl | -0.4
isopropenyl: C=C(C)C(Cl)CCS(C)(=O)=O | C=C(C)C(O)CCS(C)(=O)=O + Cl | 4.2